Enthalpies of homolysis of O=S(=O)(CF)NCCc1ccccc1, calculated (isolated molecules, 298.15 K, from a machine-learned potential, ±0.6 kcal/mol)

bond: radicals formed | enthalpy of homolysis (kcal/mol)
C-S: O=[S](=O)NCCc1ccccc1 + [CH2]F | 70.8
C-F: [CH2]S(=O)(=O)NCCc1ccccc1 + fluorine atom, [F] | 109.6
N-S: O=[S](=O)CF + [NH]CCc1ccccc1 | 78.1
C-N: [NH]S(=O)(=O)CF + [CH2]Cc1ccccc1 | 94.4
C-C: [CH2]NS(=O)(=O)CF + benzyl radical, [CH2]c1ccccc1 | 75.1
C-C: [CH2]CNS(=O)(=O)CF + phenyl radical, [c]1ccccc1 | 105.2
C-H: O=S(=O)([CH]F)NCCc1ccccc1 + hydrogen atom, [H] | 100.4
N-H: O=S(=O)(CF)[N]CCc1ccccc1 + hydrogen atom, [H] | 103.5
C-H: O=S(=O)(CF)N[CH]Cc1ccccc1 + hydrogen atom, [H] | 95.5
C-H: O=S(=O)(CF)NC[CH]c1ccccc1 + hydrogen atom, [H] | 91.1
C-H: O=S(=O)(CF)NCCc1[c]cccc1 + hydrogen atom, [H] | 112.7
C-H: O=S(=O)(CF)NCCc1c[c]ccc1 + hydrogen atom, [H] | 112.8
C-H: O=S(=O)(CF)NCCc1cc[c]cc1 + hydrogen atom, [H] | 113.1